Vibrations (computed, gas phase, harmonic)

**C=Cc1nccc(C(=O)Cc2nc[nH]c2C(C)(C)C)n1, C15H18N4O**

Harmonic vibrations (cm^-1): 18, 30, 56, 66, 105, 115, 124, 141, 153, 193, 206, 227, 248, 269, 286, 296, 309, 333, 364, 374, 379, 423, 441, 457, 468, 496, 504, 538, 573, 594, 610, 649, 684, 695, 726, 740, 818, 826, 836, 849, 882, 896, 938, 946, 954, 961, 966, 990, 1005, 1010, 1028, 1043, 1052, 1056, 1072, 1105, 1116, 1148, 1191, 1202, 1220, 1248, 1260, 1265, 1272, 1302, 1322, 1328, 1344, 1383, 1400, 1407, 1413, 1434, 1456, 1460, 1474, 1480, 1487, 1489, 1503, 1512, 1517, 1526, 1535, 1604, 1606, 1610, 1677, 1748, 3023, 3029, 3036, 3069, 3095, 3102, 3105, 3116, 3126, 3128, 3140, 3145, 3178, 3196, 3227, 3244, 3259, 3678
Zero-point energy: 819.2 kJ/mol
Entropy at 298.15 K (vibrations below 60 cm^-1 counted as 60): 578.6 J/(mol K)
Rotational constants (GHz): 0.527, 0.275, 0.221

**CC(C)c1ccc(C#N)nc1, C9H10N2**

Harmonic vibrations (cm^-1): 37, 74, 132, 171, 220, 235, 267, 289, 318, 404, 425, 504, 510, 559, 583, 661, 672, 777, 825, 863, 913, 934, 957, 976, 994, 1043, 1081, 1141, 1145, 1178, 1228, 1255, 1284, 1320, 1351, 1353, 1406, 1423, 1434, 1493, 1499, 1508, 1511, 1521, 1607, 1639, 2287, 3035, 3035, 3040, 3109, 3114, 3120, 3122, 3165, 3187, 3214
Zero-point energy: 449.5 kJ/mol
Entropy at 298.15 K (vibrations below 60 cm^-1 counted as 60): 416.7 J/(mol K)
Rotational constants (GHz): 3.401, 0.559, 0.535